## Conformers (calculated, gas phase, atoms numbered as in the SMILES, hydrogens last, from a machine-learned potential, ±0.004 eV)

### COC(=O)c1cc([N+](=O)[O-])c(F)nc1Cl

conformer  shape                                                 relative energy (eV)
1          C1-O2-C3-O4 -1°; O2-C3-C5-C6 -25°; C6-C7-N8-O9 158°   0.000
2          C1-O2-C3-O4 -2°; O2-C3-C5-C6 147°; C6-C7-N8-O9 156°   0.008
3          C1-O2-C3-O4 -2°; O2-C3-C5-C6 150°; C6-C7-N8-O9 21°    0.014
4          C1-O2-C3-O4 175°; O2-C3-C5-C6 106°; C6-C7-N8-O9 155°  0.343
5          C1-O2-C3-O4 174°; O2-C3-C5-C6 107°; C6-C7-N8-O9 21°   0.350

### COC(=O)c1cc2c([nH]1)CCN[C@@H]([C@@H](O)C1CCC1)C2

conformer  shape                                                                                                                              relative energy (eV)
1          C1-O2-C3-O4 0°; O2-C3-C5-C6 1°; N12-C13-C14-O15 -51°; C13-C14-O15-H33 35°; C13-C14-C16-C17 -70°; hydrogen bond O15-H···N12 2.08 Å  0.000
2          C1-O2-C3-O4 0°; O2-C3-C5-C6 0°; N12-C13-C14-O15 60°; C13-C14-O15-H33 -43°; C13-C14-C16-C17 174°; hydrogen bond O15-H···N12 2.22 Å  0.105
3          C1-O2-C3-O4 0°; O2-C3-C5-C6 2°; N12-C13-C14-O15 -61°; C13-C14-O15-H33 169°; C13-C14-C16-C17 79°                                    0.161
4          C1-O2-C3-O4 0°; O2-C3-C5-C6 0°; N12-C13-C14-O15 52°; C13-C14-O15-H33 -58°; C13-C14-C16-C17 68°                                     0.176
5          C1-O2-C3-O4 0°; O2-C3-C5-C6 -180°; N12-C13-C14-O15 -61°; C13-C14-O15-H33 170°; C13-C14-C16-C17 78°                                 0.212

### COC(=O)c1cc2c([nH]1)CCN[C@@H]([C@H](O)C1CCC1)C2

conformer  shape                                                                                                                                relative energy (eV)
1          C1-O2-C3-O4 0°; O2-C3-C5-C6 0°; N12-C13-C14-O15 -49°; C13-C14-O15-H33 34°; C13-C14-C16-C17 165°; hydrogen bond O15-H···N12 2.04 Å    0.000
2          C1-O2-C3-O4 0°; O2-C3-C5-C6 -179°; N12-C13-C14-O15 -49°; C13-C14-O15-H33 34°; C13-C14-C16-C17 60°; hydrogen bond O15-H···N12 2.04 Å  0.055
3          C1-O2-C3-O4 0°; O2-C3-C5-C6 0°; N12-C13-C14-O15 47°; C13-C14-O15-H33 -67°; C13-C14-C16-C17 73°                                       0.156
4          C1-O2-C3-O4 0°; O2-C3-C5-C6 -179°; N12-C13-C14-O15 52°; C13-C14-O15-H33 -75°; C13-C14-C16-C17 -68°                                   0.158

### COC(=O)c1cc2c(c(NN)c1OC)CC2

conformer  shape                                                                                            relative energy (eV)
1          C1-O2-C3-O4 2°; O2-C3-C5-C6 31°; C8-C9-N10-N11 -27°; C9-N10-N11-H22 84°; C9-C12-O13-C14 89°      0.000
2          C1-O2-C3-O4 -1°; O2-C3-C5-C6 -32°; C8-C9-N10-N11 25°; C9-N10-N11-H22 -150°; C9-C12-O13-C14 -89°  0.023
3          C1-O2-C3-O4 1°; O2-C3-C5-C6 31°; C8-C9-N10-N11 33°; C9-N10-N11-H22 94°; C9-C12-O13-C14 93°       0.081
4          C1-O2-C3-O4 0°; O2-C3-C5-C6 158°; C8-C9-N10-N11 33°; C9-N10-N11-H22 -84°; C9-C12-O13-C14 106°    0.087

### COC(=O)c1cc2c(c(NO)c1)NCC2

conformer  shape                                                                                                       relative energy (eV)
1          C1-O2-C3-O4 0°; O2-C3-C5-C6 179°; C8-C9-N10-O11 168°; C9-N10-O11-H21 120°                                   0.000
2          C1-O2-C3-O4 0°; O2-C3-C5-C6 -1°; C8-C9-N10-O11 -169°; C9-N10-O11-H21 -119°                                  0.005
3          C1-O2-C3-O4 0°; O2-C3-C5-C6 179°; C8-C9-N10-O11 48°; C9-N10-O11-H21 114°; hydrogen bond N13-H···O11 2.22 Å  0.008
4          C1-O2-C3-O4 0°; O2-C3-C5-C6 179°; C8-C9-N10-O11 158°; C9-N10-O11-H21 123°                                   0.056
5          C1-O2-C3-O4 0°; O2-C3-C5-C6 -2°; C8-C9-N10-O11 158°; C9-N10-O11-H21 121°                                    0.060

### COC(=O)c1cc2c(cc1NN)NCCC[C@@]2(C)OC(F)(F)F

conformer  shape                                                                                                                               relative energy (eV)
1          C1-O2-C3-O4 1°; O2-C3-C5-C6 5°; C9-C10-N11-N12 16°; C10-N11-N12-H30 44°; C16-C17-O19-C20 -92°; hydrogen bond N11-H···O4 1.92 Å      0.000
2          C1-O2-C3-O4 0°; O2-C3-C5-C6 3°; C9-C10-N11-N12 16°; C10-N11-N12-H30 -74°; C16-C17-O19-C20 -43°; hydrogen bond N11-H···O4 1.92 Å     0.027
3          C1-O2-C3-O4 -1°; O2-C3-C5-C6 -3°; C9-C10-N11-N12 -15°; C10-N11-N12-H30 -45°; C16-C17-O19-C20 -43°; hydrogen bond N11-H···O4 1.92 Å  0.098
4          C1-O2-C3-O4 1°; O2-C3-C5-C6 -176°; C9-C10-N11-N12 19°; C10-N11-N12-H30 -78°; C16-C17-O19-C20 -78°                                   0.134
5          C1-O2-C3-O4 0°; O2-C3-C5-C6 -173°; C9-C10-N11-N12 21°; C10-N11-N12-H30 -143°; C16-C17-O19-C20 -137°                                 0.159